Relaxed molecules, calculated positions (Å). Atoms in no particular order

Positions:
H1 0.677 -1.401 0.876
C2 -0.294 2.049 0.445
H3 -1.263 -2.923 1.244
C4 -0.035 -1.486 0.066
N5 2.712 3.005 1.877
H6 -2.144 -2.135 -0.140
H7 0.676 0.098 -1.187
C8 -0.257 -0.215 -0.718
H9 0.856 3.532 -0.588
H10 1.474 1.903 -0.788
H11 -1.784 0.625 0.606
C12 -0.830 0.864 0.148
H13 -0.823 2.707 1.123
H14 0.591 -3.584 -0.326
C15 1.014 2.582 -0.075
H16 -0.301 -2.793 -1.701
C17 -1.195 -2.410 0.297
C18 1.968 2.820 1.012
H19 -0.957 -0.431 -1.531
C20 -0.087 -2.807 -0.642

Bonds of each atom but hydrogen, with their lengths:
C2: C12 1.334, H13 1.083, C15 1.505
C4: H1 1.082, C8 1.510, C17 1.501, C20 1.500
N5: C18 1.156
C8: C4 1.510, H7 1.090, C12 1.498, H19 1.094
C12: C2 1.334, C8 1.498, H11 1.085
C15: C2 1.505, H9 1.091, H10 1.087, C18 1.466
C17: H3 1.079, C4 1.501, H6 1.080, C20 1.506
C18: N5 1.156, C15 1.466
C20: C4 1.500, H14 1.079, H16 1.080, C17 1.506

Double bond: C2=C12
Triple bond: N5#C18

SMILES: N#CC/C=C\CC1CC1

Atoms in the order of the SMILES: N5, C18, C15, C2, C12, C8, C4, C20, C17

---

Positions:
H1 -2.029 3.953 -1.231
H2 -3.143 -2.763 1.884
C3 -1.151 -2.646 1.104
H4 3.187 1.597 1.458
H5 -0.333 -2.705 -2.177
C6 -2.335 -2.809 -1.403
H7 2.491 3.659 0.545
C8 0.881 4.879 -0.159
C9 1.480 3.672 0.163
C10 -0.521 2.599 -0.538
C11 1.368 1.196 0.304
C12 2.513 0.886 1.013
H13 1.621 -2.779 -0.846
C14 2.612 -0.526 1.075
C15 1.149 -2.462 0.087
C16 -1.027 3.857 -0.834
C17 1.532 -1.048 0.397
C18 -0.950 -2.712 -1.287
C19 -2.531 -2.747 0.993
H20 -2.789 -2.875 -2.382
H21 -0.690 -2.572 2.081
H22 -0.064 -0.100 -0.577
C23 -3.127 -2.828 -0.263
H24 -4.202 -2.907 -0.350
H25 3.384 -1.100 1.558
H26 1.425 5.804 -0.018
H27 1.540 -3.105 0.875
C28 0.772 2.481 -0.024
N29 -0.356 4.997 -0.656
H30 -1.151 1.734 -0.695
N31 0.791 0.004 -0.060
C32 -0.345 -2.630 -0.035

Bonds of each atom but hydrogen, with their lengths:
C3: C19 1.388, H21 1.083, C32 1.395
C6: C18 1.393, H20 1.081, C23 1.388
C8: C9 1.385, H26 1.082, N29 1.338
C9: H7 1.081, C8 1.385, C28 1.398
C10: C16 1.388, C28 1.396, H30 1.082
C11: C12 1.382, C28 1.454, N31 1.373
C12: H4 1.076, C11 1.382, C14 1.417
C14: C12 1.417, C17 1.378, H25 1.076
C15: H13 1.093, C17 1.497, H27 1.090, C32 1.508
C16: H1 1.082, C10 1.388, N29 1.335
C17: C14 1.378, C15 1.497, N31 1.366
C18: H5 1.083, C6 1.393, C32 1.393
C19: H2 1.081, C3 1.388, C23 1.393
C23: C6 1.388, C19 1.393, H24 1.081
C28: C9 1.398, C10 1.396, C11 1.454
N29: C8 1.338, C16 1.335
N31: C11 1.373, C17 1.366, H22 1.005
C32: C3 1.395, C15 1.508, C18 1.393

Aromatic bonds: C3:C19, C3:C32, C6:C18, C6:C23, C8:C9, C8:N29, C9:C28, C10:C16, C10:C28, C11:C12, C11:N31, C12:C14, C14:C17, C16:N29, C17:N31, C18:C32, C19:C23

SMILES: c1ccc(Cc2ccc(-c3ccncc3)[nH]2)cc1

Atoms in the order of the SMILES: C23, C6, C18, C32, C15, C17, C14, C12, C11, C28, C9, C8, N29, C16, C10, N31, C3, C19

---

Positions:
C1 -0.533 -3.155 -0.070
C2 -0.814 -1.681 0.027
C3 0.203 2.737 -0.349
H4 -0.282 3.203 0.504
O5 -1.184 0.854 1.202
C6 -0.227 0.471 0.582
O7 -1.354 -3.923 -0.484
C8 0.789 1.380 -0.056
H9 -1.802 -1.350 -0.287
N10 0.096 -0.910 0.462
H11 1.172 0.945 -0.979
O12 0.683 -3.519 0.338
H13 1.148 -2.716 0.619
H14 1.629 1.486 0.632
F15 -0.712 2.620 -1.346
F16 1.185 3.559 -0.797

Bonds of each atom but hydrogen, with their lengths:
C1: C2 1.504, O7 1.198, O12 1.333
C2: C1 1.504, H9 1.088, N10 1.270
C3: H4 1.086, C8 1.507, F15 1.358, F16 1.357
O5: C6 1.203
C6: O5 1.203, C8 1.505, N10 1.423
O7: C1 1.198
C8: C3 1.507, C6 1.505, H11 1.090, H14 1.091
N10: C2 1.270, C6 1.423
O12: C1 1.333, H13 0.970
F15: C3 1.358
F16: C3 1.357

Double bonds: C1=O7, C2=N10, O5=C6

SMILES: O=C(O)/C=N/C(=O)CC(F)F

Atoms in the order of the SMILES: O7, C1, O12, C2, N10, C6, O5, C8, C3, F15, F16